One bond to hydrogen stretched or pressed, calculated positions (Å) and forces (eV/Å, ±0.009). Atoms in the order of the SMILES, hydrogens last

| molecule | bond | relaxed length (Å) | length (Å) | force on H, away from its neighbour (eV/Å) | energy above the relaxed shape (eV) |
| --- | --- | --- | --- | --- | --- |
| S[C@@H]1CC[C@H](c2ccccc2)CC1 | C8–H22 | 1.082 | 1.191 | -2.803 | 0.170 |

S[C@@H]1CC[C@H](c2ccccc2)CC1:

S1: at (2.922, 1.780, 1.318); force (-0.012, 0.009, -0.007)
C2: at (2.838, 0.928, -0.299); force (0.023, 0.010, -0.019)
C3: at (1.760, 1.614, -1.139); force (-0.011, -0.006, 0.019)
C4: at (0.352, 1.333, -0.623); force (0.023, 0.009, -0.013)
C5: at (0.085, -0.172, -0.538); force (-0.021, 0.003, 0.033)
C6: at (-1.317, -0.470, -0.068); force (-0.012, -0.003, -0.001)
C7: at (-1.760, -0.047, 1.188); force (0.024, 0.059, 0.125)
C8: at (-3.052, -0.322, 1.617); force (-0.799, 0.799, 2.325)
C9: at (-3.928, -1.027, 0.797); force (-0.051, 0.031, 0.091)
C10: at (-3.499, -1.453, -0.454); force (0.021, -0.005, -0.008)
C11: at (-2.203, -1.176, -0.879); force (-0.012, -0.005, -0.005)
C12: at (1.139, -0.842, 0.348); force (0.012, 0.006, -0.005)
C13: at (2.548, -0.565, -0.163); force (-0.016, -0.004, -0.011)
H14: at (3.975, 1.102, 1.786); force (0.006, -0.010, 0.008)
H15: at (3.806, 1.073, -0.778); force (-0.018, 0.000, 0.012)
H16: at (1.948, 2.687, -1.182); force (0.000, -0.002, -0.005)
H17: at (1.847, 1.230, -2.160); force (0.005, 0.002, 0.000)
H18: at (0.224, 1.778, 0.367); force (-0.002, -0.002, -0.004)
H19: at (-0.384, 1.802, -1.278); force (0.001, -0.004, 0.000)
H20: at (0.187, -0.584, -1.548); force (0.001, -0.003, -0.011)
H21: at (-1.089, 0.501, 1.838); force (-0.012, -0.013, -0.022)
H22: at (-3.411, 0.049, 2.690); force (0.849, -0.872, -2.525)
H23: at (-4.934, -1.239, 1.129); force (0.001, -0.005, 0.002)
H24: at (-4.170, -2.003, -1.100); force (-0.002, 0.009, 0.014)
H25: at (-1.874, -1.512, -1.854); force (-0.001, 0.002, -0.002)
H26: at (0.960, -1.918, 0.384); force (-0.001, -0.001, -0.003)
H27: at (1.043, -0.465, 1.368); force (-0.006, -0.007, 0.001)
H28: at (3.289, -1.033, 0.486); force (0.006, 0.001, 0.004)
H29: at (2.664, -1.014, -1.156); force (0.004, 0.001, 0.006)